Calculated positions (Å), a relaxed molecule. Atoms in the order of the SMILES, hydrogens last

atom,x (Å),y (Å),z (Å)
C1,3.519,0.496,2.254
S2,2.417,-0.858,1.994
O3,2.389,-1.636,3.196
O4,2.753,-1.465,0.740
C5,0.853,-0.084,1.828
C6,0.197,-0.137,0.662
C7,-1.127,0.419,0.482
C8,-1.851,0.377,-0.659
C9,-1.415,-0.236,-1.896
C10,-2.123,-0.295,-3.045
C11,-3.466,0.259,-3.244
O12,-4.054,0.170,-4.302
H13,3.220,1.032,3.151
H14,4.504,0.054,2.392
H15,3.507,1.139,1.380
H16,0.451,0.363,2.729
H17,0.693,-0.633,-0.163
H18,-1.565,0.904,1.346
H19,-2.829,0.836,-0.637
H20,-0.434,-0.692,-1.901
H21,-1.699,-0.782,-3.914
H22,-3.940,0.769,-2.392

SMILES: CS(=O)(=O)/C=C/C=C\C=C/C=O